# Bond strengths (calculated, isolated molecules, 298.15 K, machine-learned potential, ±0.02 eV)

## N#CCC(=O)c1cccc(CN)c1

bond	radicals formed	bond dissociation enthalpy (eV)
C-N	[CH2]c1cccc(C(=O)CC#N)c1 + [NH2] (amino radical)	3.209
C-C	[CH2]C#N + NCc1cccc([C]=O)c1	3.245
C-H	N#CCC(=O)c1cccc([CH]N)c1 + [H] (hydrogen atom)	3.480
C-H	N#C[CH]C(=O)c1cccc(CN)c1 + [H] (hydrogen atom)	3.936
C-C	N#CCC(=O)c1c[c]ccc1 + [CH2]N	4.176
N-H	N#CCC(=O)c1cccc(C[NH])c1 + [H] (hydrogen atom)	4.339
C-C	N#CC[C]=O + NCc1c[c]ccc1	4.362
C-H	N#CCC(=O)c1[c]c(CN)ccc1 + [H] (hydrogen atom)	4.847
C-H	N#CCC(=O)c1[c]ccc(CN)c1 + [H] (hydrogen atom)	4.874
C-C	[C]#N + [CH2]C(=O)c1cccc(CN)c1	4.885
C-H	N#CCC(=O)c1cc[c]c(CN)c1 + [H] (hydrogen atom)	4.892
C-H	N#CCC(=O)c1c[c]cc(CN)c1 + [H] (hydrogen atom)	4.896

## N#CCC(=O)c1cccc(CO)c1

bond	radicals formed	bond dissociation enthalpy (eV)
C-C	[CH2]C#N + O=[C]c1cccc(CO)c1	3.258
C-O	[CH2]c1cccc(C(=O)CC#N)c1 + [OH] (hydroxyl radical)	3.559
C-H	N#CCC(=O)c1cccc([CH]O)c1 + [H] (hydrogen atom)	3.626
C-H	N#C[CH]C(=O)c1cccc(CO)c1 + [H] (hydrogen atom)	3.949
C-C	N#CCC(=O)c1c[c]ccc1 + [CH2]O	4.341
C-C	N#CC[C]=O + OCc1c[c]ccc1	4.356
O-H	N#CCC(=O)c1cccc(C[O])c1 + [H] (hydrogen atom)	4.586
C-H	N#CCC(=O)c1[c]c(CO)ccc1 + [H] (hydrogen atom)	4.837
C-C	[C]#N + [CH2]C(=O)c1cccc(CO)c1	4.887
C-H	N#CCC(=O)c1cc[c]c(CO)c1 + [H] (hydrogen atom)	4.890
C-H	N#CCC(=O)c1[c]ccc(CO)c1 + [H] (hydrogen atom)	4.892
C-H	N#CCC(=O)c1c[c]cc(CO)c1 + [H] (hydrogen atom)	4.899

## N#CCC(=O)c1cccc(Cc2ccccc2)c1

bond	radicals formed	bond dissociation enthalpy (eV)
C-C	[CH2]C#N + O=[C]c1cccc(Cc2ccccc2)c1	3.275
C-H	N#CCC(=O)c1cccc([CH]c2ccccc2)c1 + [H] (hydrogen atom)	3.583
C-H	N#C[CH]C(=O)c1cccc(Cc2ccccc2)c1 + [H] (hydrogen atom)	3.924
C-C	[CH2]c1cccc(C(=O)CC#N)c1 + [c]1ccccc1 (phenyl radical)	3.986
C-C	N#CCC(=O)c1c[c]ccc1 + [CH2]c1ccccc1 (benzyl radical)	4.001
C-C	N#CC[C]=O + [c]1cccc(Cc2ccccc2)c1	4.384
C-H	N#CCC(=O)c1[c]c(Cc2ccccc2)ccc1 + [H] (hydrogen atom)	4.826
C-H	N#CCC(=O)c1cccc(Cc2c[c]ccc2)c1 + [H] (hydrogen atom)	4.881
C-H	N#CCC(=O)c1cc[c]c(Cc2ccccc2)c1 + [H] (hydrogen atom)	4.884
C-H	N#CCC(=O)c1cccc(Cc2[c]cccc2)c1 + [H] (hydrogen atom)	4.885
C-H	N#CCC(=O)c1c[c]cc(Cc2ccccc2)c1 + [H] (hydrogen atom)	4.889
C-H	N#CCC(=O)c1cccc(Cc2cc[c]cc2)c1 + [H] (hydrogen atom)	4.896
C-C	[C]#N + [CH2]C(=O)c1cccc(Cc2ccccc2)c1	4.902
C-H	N#CCC(=O)c1[c]ccc(Cc2ccccc2)c1 + [H] (hydrogen atom)	4.908

## N#CCC(=O)c1cccc(Cl)c1

bond	radicals formed	bond dissociation enthalpy (eV)
C-C	[CH2]C#N + O=[C]c1cccc(Cl)c1	3.229
C-H	N#C[CH]C(=O)c1cccc(Cl)c1 + [H] (hydrogen atom)	3.929
C-Cl	N#CCC(=O)c1c[c]ccc1 + [Cl] (chlorine atom)	4.177
C-C	N#CC[C]=O + Clc1c[c]ccc1	4.298
C-C	[C]#N + [CH2]C(=O)c1cccc(Cl)c1	4.843
C-H	N#CCC(=O)c1[c]ccc(Cl)c1 + [H] (hydrogen atom)	4.891
C-H	N#CCC(=O)c1c[c]cc(Cl)c1 + [H] (hydrogen atom)	4.919
C-H	N#CCC(=O)c1[c]c(Cl)ccc1 + [H] (hydrogen atom)	4.934
C-H	N#CCC(=O)c1cc[c]c(Cl)c1 + [H] (hydrogen atom)	4.979

## N#Cc1cccc(C(=O)CBr)c1

bond	radicals formed	bond dissociation enthalpy (eV)
C-Br	[CH2]C(=O)c1cccc(C#N)c1 + [Br] (bromine atom)	2.691
C-C	N#Cc1cccc([C]=O)c1 + [CH2]Br	3.550
C-H	N#Cc1cccc(C(=O)[CH]Br)c1 + [H] (hydrogen atom)	3.989
C-C	N#Cc1c[c]ccc1 + O=[C]CBr	4.189
C-H	N#Cc1cc[c]c(C(=O)CBr)c1 + [H] (hydrogen atom)	4.885
C-H	N#Cc1c[c]cc(C(=O)CBr)c1 + [H] (hydrogen atom)	4.928
C-H	N#Cc1[c]c(C(=O)CBr)ccc1 + [H] (hydrogen atom)	4.932
C-H	N#Cc1[c]ccc(C(=O)CBr)c1 + [H] (hydrogen atom)	4.978
C-C	[C]#N + O=C(CBr)c1c[c]ccc1	5.752

## N#Cc1cccc(C(=O)CC(N)=O)c1

bond	radicals formed	bond dissociation enthalpy (eV)
C-C	[CH2]C(=O)c1cccc(C#N)c1 + N[C]=O	3.555
C-C	N#Cc1cccc([C]=O)c1 + [CH2]C(N)=O	3.564
C-H	N#Cc1cccc(C(=O)[CH]C(N)=O)c1 + [H] (hydrogen atom)	3.977
C-C	N#Cc1c[c]ccc1 + NC(=O)C[C]=O	4.284
C-N	N#Cc1cccc(C(=O)C[C]=O)c1 + [NH2] (amino radical)	4.402
C-H	N#Cc1cc[c]c(C(=O)CC(N)=O)c1 + [H] (hydrogen atom)	4.899
C-H	N#Cc1c[c]cc(C(=O)CC(N)=O)c1 + [H] (hydrogen atom)	4.934
C-H	N#Cc1[c]c(C(=O)CC(N)=O)ccc1 + [H] (hydrogen atom)	4.959
C-H	N#Cc1[c]ccc(C(=O)CC(N)=O)c1 + [H] (hydrogen atom)	4.973
N-H	N#Cc1cccc(C(=O)CC([NH])=O)c1 + [H] (hydrogen atom)	5.008
C-C	[C]#N + NC(=O)CC(=O)c1c[c]ccc1	5.748

## N#Cc1cccc(C(=O)CCO)c1

bond	radicals formed	bond dissociation enthalpy (eV)
C-C	[CH2]C(=O)c1cccc(C#N)c1 + [CH2]O	3.608
C-C	N#Cc1cccc([C]=O)c1 + [CH2]CO	3.793
C-H	N#Cc1cccc(C(=O)[CH]CO)c1 + [H] (hydrogen atom)	4.071
C-H	N#Cc1cccc(C(=O)C[CH]O)c1 + [H] (hydrogen atom)	4.135
C-O	[CH2]CC(=O)c1cccc(C#N)c1 + [OH] (hydroxyl radical)	4.167
C-C	N#Cc1c[c]ccc1 + O=[C]CCO	4.280
O-H	N#Cc1cccc(C(=O)CC[O])c1 + [H] (hydrogen atom)	4.665
C-H	N#Cc1cc[c]c(C(=O)CCO)c1 + [H] (hydrogen atom)	4.884
C-H	N#Cc1c[c]cc(C(=O)CCO)c1 + [H] (hydrogen atom)	4.923
C-H	N#Cc1[c]c(C(=O)CCO)ccc1 + [H] (hydrogen atom)	4.931
C-H	N#Cc1[c]ccc(C(=O)CCO)c1 + [H] (hydrogen atom)	4.977
C-C	[C]#N + O=C(CCO)c1c[c]ccc1	5.751

## N#Cc1cccc(C(=O)CCc2ccccc2)c1

bond	radicals formed	bond dissociation enthalpy (eV)
C-C	[CH2]C(=O)c1cccc(C#N)c1 + [CH2]c1ccccc1 (benzyl radical)	3.176
C-C	N#Cc1cccc([C]=O)c1 + [CH2]Cc1ccccc1	3.768
C-H	N#Cc1cccc(C(=O)C[CH]c2ccccc2)c1 + [H] (hydrogen atom)	3.859
C-H	N#Cc1cccc(C(=O)[CH]Cc2ccccc2)c1 + [H] (hydrogen atom)	3.998
C-C	N#Cc1c[c]ccc1 + O=[C]CCc1ccccc1	4.278
C-C	[CH2]CC(=O)c1cccc(C#N)c1 + [c]1ccccc1 (phenyl radical)	4.501
C-H	N#Cc1cccc(C(=O)CCc2[c]cccc2)c1 + [H] (hydrogen atom)	4.876
C-H	N#Cc1[c]c(C(=O)CCc2ccccc2)ccc1 + [H] (hydrogen atom)	4.887
C-H	N#Cc1cc[c]c(C(=O)CCc2ccccc2)c1 + [H] (hydrogen atom)	4.887
C-H	N#Cc1cccc(C(=O)CCc2c[c]ccc2)c1 + [H] (hydrogen atom)	4.888
C-H	N#Cc1cccc(C(=O)CCc2cc[c]cc2)c1 + [H] (hydrogen atom)	4.911
C-H	N#Cc1c[c]cc(C(=O)CCc2ccccc2)c1 + [H] (hydrogen atom)	4.914
C-H	N#Cc1[c]ccc(C(=O)CCc2ccccc2)c1 + [H] (hydrogen atom)	4.969
C-C	[C]#N + O=C(CCc1ccccc1)c1c[c]ccc1	5.794